Geometry and vibrations of C/N=C(/CF)C(C)(C)C, C7H14FN (calculated, gas phase, Å, at the energy minimum)

23
C/N=C(/CF)C(C)(C)C C7H14FN
H 1.8123 0.3838 1.9996
C 1.1985 -1.5381 0.3413
F 2.6068 1.1068 0.3035
H -1.1659 -2.2594 -0.2770
H 1.4986 2.1101 1.6571
C -1.2230 -1.2231 0.0572
C 0.1392 -0.5569 -0.1777
H -2.0320 -0.7496 -0.4885
H -2.2386 2.7468 -0.1150
C -1.8972 1.7209 -0.0061
N -0.5823 1.7562 0.6086
H 1.3774 0.0524 -1.8532
H -1.9181 1.2434 -0.9845
H 2.2095 -1.1620 0.2060
H -0.3424 0.3525 -2.1062
C 0.2588 0.8007 0.5349
H -1.4805 -1.2286 1.1171
H 1.1098 -2.4725 -0.2126
C 0.3780 -0.3426 -1.6776
H 0.2848 -1.2949 -2.2021
H -2.6014 1.2050 0.6470
C 1.5632 1.1145 1.2310
H 1.0446 -1.7652 1.3972

Frequencies (harmonic, cm-1): 57, 119, 166, 200, 218, 242, 249, 291, 297, 325, 338, 375, 388, 420, 457, 588, 650, 732, 858, 952, 956, 967, 978, 1014, 1048, 1054, 1087, 1106, 1152, 1196, 1246, 1255, 1265, 1314, 1399, 1402, 1405, 1429, 1439, 1484, 1489, 1496, 1503, 1509, 1513, 1520, 1533, 1537, 1705, 3033, 3036, 3038, 3041, 3073, 3102, 3107, 3110, 3114, 3125, 3128, 3142, 3156, 3159
Zero-point energy: 534 kJ/mol
Entropy at 298.15 K (vibrations below 60 cm^-1 counted as 60): 414.2 J/(mol K)
Rotational constants (GHz): 1.813, 1.482, 1.045